Computed bond strengths of C=NOC(=O)CC1CC1 (gas phase, 298.15 K, ±0.02 eV)

bond: radicals formed; bond dissociation enthalpy (eV)
- N-O: C=[N] + [O]C(=O)CC1CC1; 2.136
- C-O: C=N[O] + O=[C]CC1CC1; 3.111
- C-C: C=NO[C]=O + [CH2]C1CC1; 3.829
- C-C: [CH2]C(=O)ON=C + [CH]1CC1; 4.111
- C-H: [CH]=NOC(=O)CC1CC1 + [H] (hydrogen atom); 4.533
- C-H: C=NOC(=O)[CH]C1CC1 + [H] (hydrogen atom); 3.916
- C-H: C=NOC(=O)C[C]1CC1 + [H] (hydrogen atom); 4.624
- C-H: C=NOC(=O)CC1[CH]C1 + [H] (hydrogen atom); 4.724